# Bond dissociation enthalpies, computed (gas phase, 298.15 K, some bonds left out, from a machine-learned potential, ±2 kJ/mol)

## CN1CCC(Cc2ccccc2)CC1

| bond | radicals formed | bond dissociation enthalpy (kJ/mol) |
| --- | --- | --- |
| C-N | [CH3] (methyl radical) + c1ccc(CC2CC[N]CC2)cc1 | 338 |
| C-C | CN1CC[CH]CC1 + [CH2]c1ccccc1 (benzyl radical) | 325 |
| C-C | [CH2]C1CCN(C)CC1 + [c]1ccccc1 (phenyl radical) | 434 |
| C-H | [CH2]N1CCC(Cc2ccccc2)CC1 + [H] (hydrogen atom) | 388 |
| C-H | CN1[CH]CC(Cc2ccccc2)CC1 + [H] (hydrogen atom) | 386 |
| C-H | CN1C[CH]C(Cc2ccccc2)CC1 + [H] (hydrogen atom) | 421 |
| C-H | CN1CC[C](Cc2ccccc2)CC1 + [H] (hydrogen atom) | 409 |
| C-H | CN1CCC([CH]c2ccccc2)CC1 + [H] (hydrogen atom) | 371 |
| C-H | CN1CCC(Cc2[c]cccc2)CC1 + [H] (hydrogen atom) | 470 |
| C-H | CN1CCC(Cc2c[c]ccc2)CC1 + [H] (hydrogen atom) | 470 |
| C-H | CN1CCC(Cc2cc[c]cc2)CC1 + [H] (hydrogen atom) | 472 |

## CN1CCC(N(C)C)CC1

| bond | radicals formed | bond dissociation enthalpy (kJ/mol) |
| --- | --- | --- |
| C-N | [CH3] (methyl radical) + CN(C)C1CC[N]CC1 | 338 |
| C-N | CN1CC[CH]CC1 + C[N]C | 326 |
| C-N | C[N]C1CCN(C)CC1 + [CH3] (methyl radical) | 322 |
| C-H | [CH2]N1CCC(N(C)C)CC1 + [H] (hydrogen atom) | 388 |
| C-H | CN1[CH]CC(N(C)C)CC1 + [H] (hydrogen atom) | 385 |
| C-H | CN1C[CH]C(N(C)C)CC1 + [H] (hydrogen atom) | 420 |
| C-H | CN1CC[C](N(C)C)CC1 + [H] (hydrogen atom) | 385 |
| C-H | [CH2]N(C)C1CCN(C)CC1 + [H] (hydrogen atom) | 382 |

## CN1CCC(N)CC1

| bond | radicals formed | bond dissociation enthalpy (kJ/mol) |
| --- | --- | --- |
| C-N | [CH3] (methyl radical) + NC1CC[N]CC1 | 338 |
| C-N | CN1CC[CH]CC1 + [NH2] (amino radical) | 363 |
| C-H | [CH2]N1CCC(N)CC1 + [H] (hydrogen atom) | 387 |
| C-H | CN1[CH]CC(N)CC1 + [H] (hydrogen atom) | 385 |
| C-H | CN1C[CH]C(N)CC1 + [H] (hydrogen atom) | 422 |
| C-H | CN1CC[C](N)CC1 + [H] (hydrogen atom) | 388 |
| N-H | CN1CCC([NH])CC1 + [H] (hydrogen atom) | 421 |

## CN1CCC(S)CC1

| bond | radicals formed | bond dissociation enthalpy (kJ/mol) |
| --- | --- | --- |
| C-N | [CH3] (methyl radical) + SC1CC[N]CC1 | 339 |
| C-S | CN1CC[CH]CC1 + [SH] (sulfanyl radical) | 315 |
| C-H | [CH2]N1CCC(S)CC1 + [H] (hydrogen atom) | 389 |
| C-H | CN1[CH]CC(S)CC1 + [H] (hydrogen atom) | 386 |
| C-H | CN1C[CH]C(S)CC1 + [H] (hydrogen atom) | 422 |
| C-H | CN1CC[C](S)CC1 + [H] (hydrogen atom) | 391 |
| S-H | CN1CCC([S])CC1 + [H] (hydrogen atom) | 367 |

## CN1CCC(c2ccccc2)CC1

| bond | radicals formed | bond dissociation enthalpy (kJ/mol) |
| --- | --- | --- |
| C-N | [CH3] (methyl radical) + c1ccc(C2CC[N]CC2)cc1 | 338 |
| C-C | CN1CC[CH]CC1 + [c]1ccccc1 (phenyl radical) | 428 |
| C-H | [CH2]N1CCC(c2ccccc2)CC1 + [H] (hydrogen atom) | 388 |
| C-H | CN1[CH]CC(c2ccccc2)CC1 + [H] (hydrogen atom) | 385 |
| C-H | CN1C[CH]C(c2ccccc2)CC1 + [H] (hydrogen atom) | 419 |
| C-H | CN1CC[C](c2ccccc2)CC1 + [H] (hydrogen atom) | 371 |
| C-H | CN1CCC(c2[c]cccc2)CC1 + [H] (hydrogen atom) | 469 |
| C-H | CN1CCC(c2c[c]ccc2)CC1 + [H] (hydrogen atom) | 470 |
| C-H | CN1CCC(c2cc[c]cc2)CC1 + [H] (hydrogen atom) | 472 |

## COC(=O)C1CCN(Br)CC1

| bond | radicals formed | bond dissociation enthalpy (kJ/mol) |
| --- | --- | --- |
| C-O | [CH3] (methyl radical) + [O]C(=O)C1CCN(Br)CC1 | 367 |
| C-O | C[O] (methoxy radical) + O=[C]C1CCN(Br)CC1 | 421 |
| C-C | CO[C]=O + BrN1CC[CH]CC1 | 388 |
| Br-N | COC(=O)C1CC[N]CC1 + [Br] (bromine atom) | 205 |
| C-H | [CH2]OC(=O)C1CCN(Br)CC1 + [H] (hydrogen atom) | 416 |
| C-H | COC(=O)[C]1CCN(Br)CC1 + [H] (hydrogen atom) | 382 |
| C-H | COC(=O)C1[CH]CN(Br)CC1 + [H] (hydrogen atom) | 422 |

## COC(=O)C1CCN(C(=O)OC)CC1

| bond | radicals formed | bond dissociation enthalpy (kJ/mol) |
| --- | --- | --- |
| C-O | [CH3] (methyl radical) + COC(=O)N1CCC(C([O])=O)CC1 | 367 |
| C-O | C[O] (methoxy radical) + COC(=O)N1CCC([C]=O)CC1 | 420 |
| C-C | CO[C]=O + COC(=O)N1CC[CH]CC1 | 387 |
| C-N | COC(=O)C1CC[N]CC1 + CO[C]=O | 409 |
| C-O | COC(=O)C1CCN([C]=O)CC1 + C[O] (methoxy radical) | 409 |
| C-O | COC(=O)C1CCN(C([O])=O)CC1 + [CH3] (methyl radical) | 356 |
| C-H | [CH2]OC(=O)C1CCN(C(=O)OC)CC1 + [H] (hydrogen atom) | 416 |
| C-H | COC(=O)[C]1CCN(C(=O)OC)CC1 + [H] (hydrogen atom) | 380 |
| C-H | COC(=O)C1[CH]CN(C(=O)OC)CC1 + [H] (hydrogen atom) | 423 |
| C-H | COC(=O)C1C[CH]N(C(=O)OC)CC1 + [H] (hydrogen atom) | 391 |
| C-H | [CH2]OC(=O)N1CCC(C(=O)OC)CC1 + [H] (hydrogen atom) | 415 |

## COC(=O)C1CCN(C(C)=O)CC1

| bond | radicals formed | bond dissociation enthalpy (kJ/mol) |
| --- | --- | --- |
| C-O | [CH3] (methyl radical) + CC(=O)N1CCC(C([O])=O)CC1 | 368 |
| C-O | C[O] (methoxy radical) + CC(=O)N1CCC([C]=O)CC1 | 421 |
| C-C | CO[C]=O + CC(=O)N1CC[CH]CC1 | 387 |
| C-N | COC(=O)C1CC[N]CC1 + C[C]=O (acetyl radical) | 384 |
| C-C | COC(=O)C1CCN([C]=O)CC1 + [CH3] (methyl radical) | 360 |
| C-H | [CH2]OC(=O)C1CCN(C(C)=O)CC1 + [H] (hydrogen atom) | 416 |
| C-H | COC(=O)[C]1CCN(C(C)=O)CC1 + [H] (hydrogen atom) | 381 |
| C-H | COC(=O)C1[CH]CN(C(C)=O)CC1 + [H] (hydrogen atom) | 423 |
| C-H | COC(=O)C1C[CH]N(C(C)=O)CC1 + [H] (hydrogen atom) | 387 |
| C-H | [CH2]C(=O)N1CCC(C(=O)OC)CC1 + [H] (hydrogen atom) | 415 |